Vibrations, calculated (isolated molecules, harmonic)

COC/C=C/[C@@H](O)CF, C6H11FO2:

Frequencies (harmonic, cm-1): 32, 68, 94, 103, 134, 206, 218, 259, 337, 382, 390, 420, 490, 551, 578, 826, 911, 951, 981, 1008, 1036, 1075, 1100, 1135, 1141, 1171, 1186, 1216, 1246, 1273, 1296, 1321, 1333, 1352, 1394, 1411, 1446, 1479, 1496, 1500, 1504, 1519, 1730, 2996, 3003, 3018, 3067, 3067, 3090, 3133, 3145, 3146, 3150, 3819
Zero-point energy: 105.7 kcal/mol
Entropy at 298.15 K (vibrations below 60 cm^-1 counted as 60): 426.6 J/(mol K)
Rotational constants (GHz): 4.317, 0.576, 0.529

COCCC(=O)/C=C\c1ccc(C)cc1, C13H16O2:

Frequencies (harmonic, cm-1): 14, 26, 29, 41, 69, 80, 110, 136, 192, 214, 226, 267, 305, 336, 338, 402, 417, 458, 482, 505, 530, 625, 648, 706, 730, 764, 767, 797, 834, 857, 860, 883, 970, 989, 991, 997, 1009, 1038, 1040, 1064, 1086, 1132, 1149, 1171, 1187, 1197, 1204, 1226, 1244, 1253, 1272, 1279, 1322, 1342, 1376, 1415, 1418, 1422, 1441, 1464, 1480, 1496, 1500, 1500, 1511, 1528, 1552, 1612, 1660, 1670, 1730, 2992, 2998, 3038, 3039, 3053, 3070, 3106, 3129, 3133, 3141, 3148, 3169, 3171, 3182, 3185, 3188
Zero-point energy: 163.4 kcal/mol
Entropy at 298.15 K (vibrations below 60 cm^-1 counted as 60): 530.8 J/(mol K)
Rotational constants (GHz): 1.062, 0.291, 0.276

C=C(/C=C\C(F)(F)F)Cc1ccccc1, C12H11F3:

Frequencies (harmonic, cm-1): 17, 25, 36, 51, 84, 136, 167, 236, 258, 317, 361, 392, 410, 430, 486, 503, 541, 554, 623, 628, 636, 704, 713, 739, 771, 788, 815, 843, 860, 907, 929, 938, 955, 989, 996, 1002, 1006, 1019, 1050, 1100, 1163, 1172, 1180, 1185, 1199, 1226, 1236, 1280, 1310, 1316, 1339, 1365, 1442, 1463, 1483, 1491, 1532, 1633, 1652, 1687, 1708, 3039, 3090, 3148, 3150, 3170, 3172, 3186, 3195, 3207, 3208, 3244
Zero-point energy: 125.6 kcal/mol
Entropy at 298.15 K (vibrations below 60 cm^-1 counted as 60): 490.4 J/(mol K)
Rotational constants (GHz): 1.519, 0.263, 0.248